**Computed isomers (gas phase, 298.15 K)**

**C13H19ClN6O4 (±0.3 kcal/mol)**

{"isomer": "C=C[C@H]1OCC[C@@]2(CN)[C@H]1C[C@H]([N+](=O)[O-])[C@@H]2OCn1nnnc1Cl", "delta_h_relative_to_the_lowest_isomer_listed_kcal_per_mol": 4.1}
{"isomer": "C=C[C@H]1OCC[C@]2(CN)[C@@H]1C[C@@H]([N+](=O)[O-])[C@H]2OCn1nnnc1Cl", "delta_h_relative_to_the_lowest_isomer_listed_kcal_per_mol": 2.7}
{"isomer": "C=C[C@H]1OCC[C@]2(CN)[C@@H]1C[C@H]([N+](=O)[O-])[C@H]2OCn1nnnc1Cl", "delta_h_relative_to_the_lowest_isomer_listed_kcal_per_mol": 2.4}
{"isomer": "C=C[C@H]1OCC[C@]2(CN)[C@@H](OCn3nnnc3Cl)[C@H]([N+](=O)[O-])C[C@H]12", "delta_h_relative_to_the_lowest_isomer_listed_kcal_per_mol": 0.0}

**C14H25N3 (±0.7 kcal/mol)**

{"isomer": "C1CNC[C@H](/N=N/[C@]23CCCC[C@H]2CCC3)C1", "delta_h_relative_to_the_lowest_isomer_listed_kcal_per_mol": 14.9}
{"isomer": "C[C@H](c1cnccn1)C(C)(C)[C@@H](N)C(C)(C)C", "delta_h_relative_to_the_lowest_isomer_listed_kcal_per_mol": 0.0}

**C4H7NO4 (±0.19 kcal/mol)**

{"isomer": "CO/C(CC(=O)O)=N\\O", "delta_h_relative_to_the_lowest_isomer_listed_kcal_per_mol": 3.2}
{"isomer": "CO/C(CC(=O)O)=N/O", "delta_h_relative_to_the_lowest_isomer_listed_kcal_per_mol": 0.0}

**C8H10F2O2S (±0.6 kcal/mol)**

{"isomer": "CS(=O)(=O)/C=C/C=C/C=C/C(F)F", "delta_h_relative_to_the_lowest_isomer_listed_kcal_per_mol": 32.5}
{"isomer": "C=C[C@H](S/C=C/C(F)F)C(=O)OC", "delta_h_relative_to_the_lowest_isomer_listed_kcal_per_mol": 20.5}
{"isomer": "CS(=O)(=O)[C@@H]1C=C[C@H](C(F)F)C=C1", "delta_h_relative_to_the_lowest_isomer_listed_kcal_per_mol": 14.4}
{"isomer": "C=C[C@H](S/C=C\\CC(=O)O)C(F)F", "delta_h_relative_to_the_lowest_isomer_listed_kcal_per_mol": 8.2}
{"isomer": "CO[C@](O)(Cc1cccs1)C(F)F", "delta_h_relative_to_the_lowest_isomer_listed_kcal_per_mol": 2.3}
{"isomer": "CO[C@](O)(CC(F)F)c1cccs1", "delta_h_relative_to_the_lowest_isomer_listed_kcal_per_mol": 0.0}

**C15H17ClO (±0.3 kcal/mol)**

{"isomer": "CC(=O)C[C@H]1CCC=C[C@H]1c1ccc(Cl)cc1", "delta_h_relative_to_the_lowest_isomer_listed_kcal_per_mol": 0.0}
{"isomer": "CC(=O)C[C@H]1CCC=C[C@@H]1c1ccc(Cl)cc1", "delta_h_relative_to_the_lowest_isomer_listed_kcal_per_mol": 0.0}

**C7H12O2 (±0.4 kcal/mol)**

{"isomer": "C#CC(O)(O)CC(C)C", "delta_h_relative_to_the_lowest_isomer_listed_kcal_per_mol": 27.1}
{"isomer": "C[C@H](O)C(=O)CC1CC1", "delta_h_relative_to_the_lowest_isomer_listed_kcal_per_mol": 9.8}
{"isomer": "CCC(=O)[C@H](O)C1CC1", "delta_h_relative_to_the_lowest_isomer_listed_kcal_per_mol": 8.9}
{"isomer": "CC(=O)[C@H](O)C1CCC1", "delta_h_relative_to_the_lowest_isomer_listed_kcal_per_mol": 6.3}
{"isomer": "C=C(C)CC(=O)[C@H](C)O", "delta_h_relative_to_the_lowest_isomer_listed_kcal_per_mol": 0.4}
{"isomer": "C=C(C)[C@H](O)C(=O)CC", "delta_h_relative_to_the_lowest_isomer_listed_kcal_per_mol": 0.0}

**C7H8F3NO (±0.5 kcal/mol)**

{"isomer": "CC(C)c1cc(C(F)(F)F)no1", "delta_h_relative_to_the_lowest_isomer_listed_kcal_per_mol": 26.6}
{"isomer": "CC(C)c1coc(C(F)(F)F)n1", "delta_h_relative_to_the_lowest_isomer_listed_kcal_per_mol": 5.7}
{"isomer": "CC(C)c1nc(C(F)(F)F)co1", "delta_h_relative_to_the_lowest_isomer_listed_kcal_per_mol": 0.0}

**C13H23N5O4 (±0.3 kcal/mol)**

{"isomer": "O=C(O)[C@]1(O)C[C@H]2C[C@]3(N/C=N/O)NCCC[C@@H]3N[C@H]2CN1", "delta_h_relative_to_the_lowest_isomer_listed_kcal_per_mol": 10.0}
{"isomer": "O=C(O)[C@]1(O)C[C@H]2C[C@@]3(N/C=N/O)NCCC[C@H]3N[C@H]2CN1", "delta_h_relative_to_the_lowest_isomer_listed_kcal_per_mol": 6.4}
{"isomer": "O=C(O)[C@]1(O)C[C@H]2C[C@]3(N/C=N/O)NCCC[C@H]3N[C@H]2CN1", "delta_h_relative_to_the_lowest_isomer_listed_kcal_per_mol": 5.4}
{"isomer": "O=C(O)[C@]1(O)C[C@@H]2C[C@@]3(N/C=N/O)NCCC[C@H]3N[C@H]2CN1", "delta_h_relative_to_the_lowest_isomer_listed_kcal_per_mol": 0.0}